**Tautomers, computed (gas phase, 298.15 K, from a machine-learned potential, ±1.7 kJ/mol)**

tautomer A: tautomer B; ΔH (A to B) (kJ/mol); ΔG (A to B) (kJ/mol); B at equilibrium (%)
- C=C(O)OCN(C)C=O: CC(=O)OCN(C)C=O; -109; -116; >99